**Bond lengths and angles of NC[C@H]1CNC[C@H]2OCC[C@@]12/C=N/[C@@H]1CCNC1, computed (gas phase, atoms numbered as in the SMILES, hydrogens last)**

bond	length (Å)
N1-C2	1.464
C2-C3	1.530
C3-C4	1.536
C4-N5	1.455
N5-C6	1.453
C6-C7	1.516
C7-O8	1.425
O8-C9	1.425
C9-C10	1.541
C10-C11	1.543
C11-C12	1.502
C12=N13	1.267
N13-C14	1.455
C14-C15	1.538
C15-C16	1.551
C16-N17	1.469
N17-C18	1.459
C11-C3	1.551
C18-C14	1.534
C11-C7	1.533

angle	value (degrees)
N1-C2-C3	109.5
C2-C3-C4	110.5
C2-C3-C11	115.6
C4-C3-C11	109.3
C3-C4-N5	113.7
C4-N5-C6	111.5
N5-C6-C7	115.2
C6-C7-O8	110.2
C6-C7-C11	115.4
O8-C7-C11	103.4
C7-O8-C9	107.1
O8-C9-C10	106.9
C9-C10-C11	103.5
C10-C11-C12	109.8